## Computed conformers (gas phase, atoms numbered as in the SMILES, hydrogens last, ±0.1 kcal/mol)

### O=S(=O)(c1cnccn1)[C@H]1CCc2cnncc21

| conformer | shape | ΔE (kcal/mol) |
| --- | --- | --- |
| 1 | O1-S2-C4-C5 -119°; O1-S2-C10-C11 73° | 0.00 |
| 2 | O1-S2-C4-C5 -2°; O1-S2-C10-C11 177° | 0.68 |
| 3 | O1-S2-C4-C5 -17°; O1-S2-C10-C11 -43° | 0.74 |
| 4 | O1-S2-C4-C5 -8°; O1-S2-C10-C11 56° | 1.51 |
| 5 | O1-S2-C4-C5 -130°; O1-S2-C10-C11 -38° | 1.82 |

### O=S(=O)(c1cnccn1)c1ccccc1/C=N/O

| conformer | shape | ΔE (kcal/mol) |
| --- | --- | --- |
| 1 | O1-S2-C4-C5 127°; O1-S2-C10-C11 -144°; C14-C15-C16-N17 -8°; C16-N17-O18-H27 -179° | 0.00 |
| 2 | O1-S2-C4-C5 -118°; O1-S2-C10-C11 1°; C14-C15-C16-N17 -29°; C16-N17-O18-H27 179° | 0.09 |
| 3 | O1-S2-C4-C5 111°; O1-S2-C10-C11 5°; C14-C15-C16-N17 139°; C16-N17-O18-H27 -180° | 2.40 |

### O=S(=O)(c1cnccn1)c1ccccc1/C=N\O

| conformer | shape | ΔE (kcal/mol) |
| --- | --- | --- |
| 1 | O1-S2-C4-C5 126°; O1-S2-C10-C11 4°; C14-C15-C16-N17 60°; C16-N17-O18-H27 179° | 0.00 |
| 2 | O1-S2-C4-C5 -125°; O1-S2-C10-C11 153°; C14-C15-C16-N17 -45°; C16-N17-O18-H27 -175° | 0.88 |
| 3 | O1-S2-C4-C5 126°; O1-S2-C10-C11 -143°; C14-C15-C16-N17 -39°; C16-N17-O18-H27 -177° | 1.12 |